Reaction enthalpies from bond strengths, computed (isolated molecules, 298.15 K, bond dissociation enthalpies in kcal/mol, ±0.5 kcal/mol):

O=[N+]([O-])C=CCC1CC1 + hydrogen peroxide (OO) → O=[N+]([O-])C=C(O)CC1CC1 + water (O)
Broken: C-H in O=[N+]([O-])C=CCC1CC1 109.7, O-O in hydrogen peroxide (OO) 50.1
Formed: C-O in O=[N+]([O-])C=C(O)CC1CC1 118.0, H-O in water (O) 118.6
ΔH = 159.8 - 236.6 = -76.8 kcal/mol

O=[N+]([O-])CC=CBr + hydrogen peroxide (OO) → O=[N+]([O-])CC(O)=CBr + water (O)
Broken: C-H in O=[N+]([O-])CC=CBr 109.6, O-O in hydrogen peroxide (OO) 50.1
Formed: C-O in O=[N+]([O-])CC(O)=CBr 110.7, H-O in water (O) 118.6
ΔH = 159.7 - 229.3 = -69.6 kcal/mol

O=[N+]([O-])CC=CC1CC1 + hydrogen chloride (Cl) → ClCC=CC1CC1 + O=[NH+][O-]
Broken: C-N in O=[N+]([O-])CC=CC1CC1 44.7, Cl-H in hydrogen chloride (Cl) 103.0
Formed: C-Cl in ClCC=CC1CC1 67.8, N-H in O=[NH+][O-] 70.4
ΔH = 147.7 - 138.2 = 9.5 kcal/mol